Computed tautomeric equilibria (isolated molecules, 298.15 K, ±1 kcal/mol)

| tautomer A | tautomer B | ΔH (A to B) (kcal/mol) | ΔG (A to B) (kcal/mol) |
| --- | --- | --- | --- |
| CN1CCC(C=CS(=O)(=O)c2nc(F)c[nH]2)(NNC(F)F)C(Cl)C1 | CN1CCC(C=CS(=O)(=O)c2ncc(F)[nH]2)(NNC(F)F)C(Cl)C1 | 0.3 | 0.1 |
| CN1CCC2(C(=O)C(=C(O)N=c3ncs[nH]3)C(C)(C)C)CCCC12 | CN1CCC2(C(=O)C(C(=O)Nc3ncsn3)C(C)(C)C)CCCC12 | -39.5 | -39.6 |
| CN1CCC2(C(O)=C(C(=O)N=c3ncs[nH]3)C(C)(C)C)CCCC12 | CN1CCC2(C(=O)C(C(=O)Nc3ncsn3)C(C)(C)C)CCCC12 | -32.8 | -32.9 |
| CN1CCC2(C(O)=C(C(=O)Nc3ncsn3)C(C)(C)C)CCCC12 | CN1CCC2(C(=O)C(C(=O)Nc3ncsn3)C(C)(C)C)CCCC12 | -14.7 | -15.0 |
| CN1CCC2(C(=O)C(C(=O)N=c3ncs[nH]3)C(C)(C)C)CCCC12 | CN1CCC2(C(=O)C(C(=O)Nc3ncsn3)C(C)(C)C)CCCC12 | -19.2 | -19.7 |
| CN1CCCC(=[N+]([O-])O)C1(C)C=NO | CN1CCCC([N+](=O)[O-])C1(C)C=NO | -14.6 | -14.2 |
| CN1CCCC([N+](=O)[O-])C1(C)CN=O | CN1CCCC([N+](=O)[O-])C1(C)C=NO | -17.3 | -17.1 |
| CN1CCCC(=[N+]([O-])O)C1(C)CN=O | CN1CCCC([N+](=O)[O-])C1(C)C=NO | -28.1 | -28.0 |